Calculated conformers (gas phase, atoms numbered as in the SMILES, hydrogens last, machine-learned potential, ±0.4 kJ/mol)

NS(=O)(=O)[C@H]1CC[C@@H]2NCC[C@@H]2O1

{"conformer": "1", "shape": "H14-N1-S2-O3 176°; N1-S2-C5-C6 180°; S2 on C5 axial; N9 on C8 axial; C11 on C12 equatorial", "energy_above_the_lowest_kj_per_mol": 0.00}
{"conformer": "2", "shape": "H14-N1-S2-O3 -7°; N1-S2-C5-C6 173°; S2 on C5 axial; N9 on C8 axial; C11 on C12 equatorial", "energy_above_the_lowest_kj_per_mol": 1.66}
{"conformer": "3", "shape": "H14-N1-S2-O3 -143°; N1-S2-C5-C6 175°", "energy_above_the_lowest_kj_per_mol": 1.91}
{"conformer": "4", "shape": "H14-N1-S2-O3 -55°; N1-S2-C5-C6 180°", "energy_above_the_lowest_kj_per_mol": 3.46}
{"conformer": "5", "shape": "H14-N1-S2-O3 0°; N1-S2-C5-C6 68°; S2 on C5 axial; N9 on C8 axial; C11 on C12 equatorial", "energy_above_the_lowest_kj_per_mol": 7.27}

NS(=O)(=O)[C@H]1CC[C@@H]2OCC[C@@H]2C1

{"conformer": "1", "shape": "H14-N1-S2-O3 129°; N1-S2-C5-C6 -63°; S2 on C5 equatorial; O9 on C8 equatorial; C11 on C12 axial", "energy_above_the_lowest_kj_per_mol": 0.00}
{"conformer": "2", "shape": "H14-N1-S2-O3 -3°; N1-S2-C5-C6 175°; S2 on C5 equatorial; O9 on C8 equatorial; C11 on C12 axial", "energy_above_the_lowest_kj_per_mol": 0.57}
{"conformer": "3", "shape": "H14-N1-S2-O3 129°; N1-S2-C5-C6 57°", "energy_above_the_lowest_kj_per_mol": 4.36}
{"conformer": "4", "shape": "H14-N1-S2-O3 1°; N1-S2-C5-C6 62°", "energy_above_the_lowest_kj_per_mol": 4.61}
{"conformer": "5", "shape": "H14-N1-S2-O3 128°; N1-S2-C5-C6 -59°", "energy_above_the_lowest_kj_per_mol": 5.48}

NS(=O)(=O)[C@H]1CCC[C@H](B(O)O)S1

{"conformer": "1", "shape": "H14-N1-S2-O3 -143°; N1-S2-C5-C6 169°; C8-C9-B10-O11 20°; C9-B10-O11-H24 177°; C9-B10-O12-H25 3°; S2 on C5 axial; B10 on C9 equatorial", "energy_above_the_lowest_kj_per_mol": 0.00}
{"conformer": "2", "shape": "H14-N1-S2-O3 -148°; N1-S2-C5-C6 170°; C8-C9-B10-O11 -86°; C9-B10-O11-H24 -4°; C9-B10-O12-H25 5°; S2 on C5 axial; B10 on C9 equatorial", "energy_above_the_lowest_kj_per_mol": 8.52}
{"conformer": "3", "shape": "H14-N1-S2-O3 -45°; N1-S2-C5-C6 52°; C8-C9-B10-O11 -166°; C9-B10-O11-H24 2°; C9-B10-O12-H25 178°; S2 on C5 axial; B10 on C9 equatorial", "energy_above_the_lowest_kj_per_mol": 12.01}
{"conformer": "4", "shape": "H14-N1-S2-O3 174°; N1-S2-C5-C6 -178°; C8-C9-B10-O11 -86°; C9-B10-O11-H24 -3°; C9-B10-O12-H25 -176°", "energy_above_the_lowest_kj_per_mol": 18.34}
{"conformer": "5", "shape": "H14-N1-S2-O3 -113°; N1-S2-C5-C6 -83°; C8-C9-B10-O11 -176°; C9-B10-O11-H24 179°; C9-B10-O12-H25 179°; S2 on C5 axial; B10 on C9 equatorial", "energy_above_the_lowest_kj_per_mol": 26.92}

NS(=O)(=O)[C@H]1CCC[C@H](C(=O)Nc2ncns2)S1

{"conformer": "1", "shape": "H19-N1-S2-O3 -8°; N1-S2-C5-C6 168°; C8-C9-C10-O11 6°; C9-C10-N12-C13 -179°; C10-N12-C13-N14 -179°; S2 on C5 axial; C10 on C9 equatorial", "energy_above_the_lowest_kj_per_mol": 0.00}
{"conformer": "2", "shape": "H19-N1-S2-O3 1°; N1-S2-C5-C6 171°; C8-C9-C10-O11 31°; C9-C10-N12-C13 -178°; C10-N12-C13-N14 -180°; S2 on C5 equatorial; C10 on C9 axial", "energy_above_the_lowest_kj_per_mol": 3.09}
{"conformer": "3", "shape": "H19-N1-S2-O3 175°; N1-S2-C5-C6 173°; C8-C9-C10-O11 31°; C9-C10-N12-C13 -179°; C10-N12-C13-N14 -178°; S2 on C5 equatorial; C10 on C9 axial", "energy_above_the_lowest_kj_per_mol": 6.58}
{"conformer": "4", "shape": "H19-N1-S2-O3 -134°; N1-S2-C5-C6 67°; C8-C9-C10-O11 31°; C9-C10-N12-C13 -178°; C10-N12-C13-N14 -180°; S2 on C5 equatorial; C10 on C9 axial", "energy_above_the_lowest_kj_per_mol": 7.02}
{"conformer": "5", "shape": "H19-N1-S2-O3 -12°; N1-S2-C5-C6 173°; C8-C9-C10-O11 3°; C9-C10-N12-C13 -179°; C10-N12-C13-N14 -179°", "energy_above_the_lowest_kj_per_mol": 12.67}